Conformers (calculated, isolated molecules, atoms numbered as in the SMILES, hydrogens last, from a machine-learned potential, ±0.4 kJ/mol):

CC[C@@H]1c2nscc2N[C@H]1SCB(O)O

{"conformer": "1", "shape": "C1-C2-C3-C4 -176°; N9-C10-S11-C12 -71°; C10-S11-C12-B13 -68°; S11-C12-B13-O14 159°; C12-B13-O14-H27 178°", "delta_e_kj_per_mol": 0.0}
{"conformer": "2", "shape": "C1-C2-C3-C4 -69°; N9-C10-S11-C12 -65°; C10-S11-C12-B13 165°; S11-C12-B13-O14 153°; C12-B13-O14-H27 178°", "delta_e_kj_per_mol": 2.8}
{"conformer": "3", "shape": "C1-C2-C3-C4 -174°; N9-C10-S11-C12 -168°; C10-S11-C12-B13 -157°; S11-C12-B13-O14 -152°; C12-B13-O14-H27 -177°", "delta_e_kj_per_mol": 3.5}
{"conformer": "4", "shape": "C1-C2-C3-C4 -69°; N9-C10-S11-C12 67°; C10-S11-C12-B13 164°; S11-C12-B13-O14 154°; C12-B13-O14-H27 -2°", "delta_e_kj_per_mol": 8.4}
{"conformer": "5", "shape": "C1-C2-C3-C4 -174°; N9-C10-S11-C12 -168°; C10-S11-C12-B13 68°; S11-C12-B13-O14 -159°; C12-B13-O14-H27 2°", "delta_e_kj_per_mol": 10.1}

C#CCCC(=C=O)c1ccncc1

{"conformer": "1", "shape": "C2-C3-C4-C5 64°; C3-C4-C5-C6 -101°; C4-C5-C8-C9 6°", "delta_e_kj_per_mol": 0.0}
{"conformer": "2", "shape": "C2-C3-C4-C5 175°; C3-C4-C5-C6 106°; C4-C5-C8-C9 173°", "delta_e_kj_per_mol": 1.1}
{"conformer": "3", "shape": "C2-C3-C4-C5 60°; C3-C4-C5-C6 87°; C4-C5-C8-C9 1°", "delta_e_kj_per_mol": 7.5}
{"conformer": "4", "shape": "C2-C3-C4-C5 60°; C3-C4-C5-C6 89°; C4-C5-C8-C9 177°", "delta_e_kj_per_mol": 7.5}

O=C(O)CCC(=O)C1CC1

{"conformer": "1", "shape": "O1-C2-O3-H11 -1°; O1-C2-C4-C5 18°; C2-C4-C5-C6 68°; C4-C5-C6-O7 7°; C5-C6-C8-C9 144°", "delta_e_kj_per_mol": 0.0}
{"conformer": "2", "shape": "O1-C2-O3-H11 0°; O1-C2-C4-C5 0°; C2-C4-C5-C6 -180°; C4-C5-C6-O7 0°; C5-C6-C8-C9 147°", "delta_e_kj_per_mol": 2.9}
{"conformer": "3", "shape": "O1-C2-O3-H11 -176°; O1-C2-C4-C5 109°; C2-C4-C5-C6 78°; C4-C5-C6-O7 -7°; C5-C6-C8-C9 147°; hydrogen bond O3-H···O7 1.80 Å", "delta_e_kj_per_mol": 6.2}
{"conformer": "4", "shape": "O1-C2-O3-H11 2°; O1-C2-C4-C5 -154°; C2-C4-C5-C6 61°; C4-C5-C6-O7 2°; C5-C6-C8-C9 147°", "delta_e_kj_per_mol": 6.3}

COc1ccc([C@@H](F)Cc2ccc(Cl)cc2)cc1

{"conformer": "1", "shape": "C1-O2-C3-C4 -179°; C5-C6-C7-F8 -45°; C6-C7-C9-C10 63°; C7-C9-C10-C11 84°", "delta_e_kj_per_mol": 0.0}
{"conformer": "2", "shape": "C1-O2-C3-C4 1°; C5-C6-C7-F8 -41°; C6-C7-C9-C10 64°; C7-C9-C10-C11 -91°", "delta_e_kj_per_mol": 0.8}
{"conformer": "3", "shape": "C1-O2-C3-C4 2°; C5-C6-C7-F8 -35°; C6-C7-C9-C10 65°; C7-C9-C10-C11 84°", "delta_e_kj_per_mol": 1.1}
{"conformer": "4", "shape": "C1-O2-C3-C4 0°; C5-C6-C7-F8 155°; C6-C7-C9-C10 -55°; C7-C9-C10-C11 94°", "delta_e_kj_per_mol": 1.9}

C#C[C@@H]1SCCC[C@@H]1OCC

{"conformer": "1", "shape": "C7-C8-O9-C10 81°; C8-O9-C10-C11 178°; C2 on C3 axial; O9 on C8 equatorial", "delta_e_kj_per_mol": 0.0}
{"conformer": "2", "shape": "C7-C8-O9-C10 155°; C8-O9-C10-C11 -83°; C2 on C3 axial; O9 on C8 equatorial", "delta_e_kj_per_mol": 1.6}
{"conformer": "3", "shape": "C7-C8-O9-C10 -38°; C8-O9-C10-C11 -174°; C2 on C3 axial; O9 on C8 equatorial", "delta_e_kj_per_mol": 8.1}
{"conformer": "4", "shape": "C7-C8-O9-C10 128°; C8-O9-C10-C11 -78°; C2 on C3 equatorial; O9 on C8 axial", "delta_e_kj_per_mol": 12.4}

C#C[C@@H]1SCCC[C@H]1OCC

{"conformer": "1", "shape": "C7-C8-O9-C10 -175°; C8-O9-C10-C11 167°; C2 on C3 axial; O9 on C8 axial", "delta_e_kj_per_mol": 0.0}
{"conformer": "2", "shape": "C7-C8-O9-C10 -94°; C8-O9-C10-C11 177°; C2 on C3 equatorial; O9 on C8 equatorial", "delta_e_kj_per_mol": 2.6}
{"conformer": "3", "shape": "C7-C8-O9-C10 -68°; C8-O9-C10-C11 -171°; C2 on C3 axial; O9 on C8 axial", "delta_e_kj_per_mol": 3.3}
{"conformer": "4", "shape": "C7-C8-O9-C10 -127°; C8-O9-C10-C11 77°; C2 on C3 equatorial; O9 on C8 equatorial", "delta_e_kj_per_mol": 4.0}
{"conformer": "5", "shape": "C7-C8-O9-C10 -155°; C8-O9-C10-C11 83°; C2 on C3 axial; O9 on C8 axial", "delta_e_kj_per_mol": 6.3}